Calculated acidities of CCC(C)CC#N (isolated molecules, 298.15 K, ±0.4 kcal/mol):

ion formed	atom	deprotonation enthalpy (kcal/mol)
CCC(C)[CH-]C#N	C	373.9